**Acidities (calculated, gas phase, 298.15 K, from a machine-learned potential, ±0.6 kcal/mol)**

FC(F)(F)Oc1cc(CCCc2ccc3ccccc3c2)n[nH]1:

ion formed,atom,deprotonation enthalpy (kcal/mol)
FC(F)(F)Oc1cc(CCCc2ccc3ccccc3c2)n[n-]1,N,334.9

C#CCOc1cccc(Br)c1:

ion formed,atom,deprotonation enthalpy (kcal/mol)
[C-]#CCOc1cccc(Br)c1,C,366.3

CS(=O)(=O)c1nc(Br)co1:

ion formed,atom,deprotonation enthalpy (kcal/mol)
[CH2-]S(=O)(=O)c1nc(Br)co1,C,351.7

Oc1ncoc1Cl:

ion formed,atom,deprotonation enthalpy (kcal/mol)
[O-]c1ncoc1Cl,O,341.9

OB(O)c1cc(-c2cccs2)[nH]n1:

ion formed,atom,deprotonation enthalpy (kcal/mol)
OB(O)c1cc(-c2cccs2)[n-]n1,N,337.3
[O-]B(O)c1cc(-c2cccs2)[nH]n1,O,357.6

COC(=O)CC=Cc1cccc(C(C)(C)C)c1:

ion formed,atom,deprotonation enthalpy (kcal/mol)
COC(=O)[CH-]C=Cc1cccc(C(C)(C)C)c1,C,346.3

CC(=O)NCC(C=O)C(=O)NCC(F)(F)F:

ion formed,atom,deprotonation enthalpy (kcal/mol)
CC(=O)NC[C-](C=O)C(=O)NCC(F)(F)F,C,323.4
CC(=O)NCC(C=O)C(=O)[N-]CC(F)(F)F,N,333.1
CC(=O)[N-]CC(C=O)C(=O)NCC(F)(F)F,N,337.9
[CH2-]C(=O)NCC(C=O)C(=O)NCC(F)(F)F,C,355.4